Computed conformers (gas phase, atoms numbered as in the SMILES, hydrogens last, machine-learned potential, ±0.004 eV)

C#C[C@]12CCCC[C@@H]1C[C@H](C=C)N(/C=N/C1CC1)CC2:

| conformer | shape | energy above the lowest (eV) |
| --- | --- | --- |
| 1 | C9-C10-C11-C12 111°; C10-N13-C14-N15 175°; C14-N15-C16-C17 146°; C2 on C3 axial; C20 on C3 equatorial; C9 on C8 equatorial | 0.000 |
| 2 | C9-C10-C11-C12 -127°; C10-N13-C14-N15 -1°; C14-N15-C16-C17 144°; C2 on C3 axial; C20 on C3 equatorial; C9 on C8 equatorial | 0.004 |
| 3 | C9-C10-C11-C12 2°; C10-N13-C14-N15 176°; C14-N15-C16-C17 145°; C2 on C3 axial; C20 on C3 equatorial; C9 on C8 equatorial | 0.015 |
| 4 | C9-C10-C11-C12 0°; C10-N13-C14-N15 -1°; C14-N15-C16-C17 143°; C2 on C3 axial; C20 on C3 equatorial; C9 on C8 equatorial | 0.018 |
| 5 | C9-C10-C11-C12 -128°; C10-N13-C14-N15 179°; C14-N15-C16-C17 -37°; C2 on C3 axial; C20 on C3 equatorial; C9 on C8 equatorial | 0.095 |

C#C[C@]12CCCC[C@H]1CC[C@H](C(C)(C)C)N2:

| conformer | shape | energy above the lowest (eV) |
| --- | --- | --- |
| 1 | C10-C11-C12-C13 171°; C2 on C3 axial; N16 on C3 equatorial; C9 on C8 axial; C2 on C3 equatorial; C4 on C3 axial; C7 on C8 equatorial; C12 on C11 equatorial | 0.000 |
| 2 | C10-C11-C12-C13 -66° | 0.305 |

C#C[C@]12CCCC[C@@H]1CC[C@@H](C(C)(C)C)N2:

| conformer | shape | energy above the lowest (eV) |
| --- | --- | --- |
| 1 | C10-C11-C12-C13 -61°; C2 on C3 axial; N16 on C3 equatorial; C9 on C8 equatorial; C2 on C3 axial; C4 on C3 equatorial; C7 on C8 equatorial; C12 on C11 equatorial | 0.000 |
| 2 | C10-C11-C12-C13 179° | 0.277 |

C#C[C@]12CCCC[C@H]1CC[C@H]1OC[C@H](O)[C@H]12:

| conformer | shape | energy above the lowest (eV) |
| --- | --- | --- |
| 1 | C13-C14-O15-H35 178°; C2 on C3 axial; C16 on C3 equatorial; C9 on C8 axial; C2 on C3 equatorial; C4 on C3 axial; C7 on C8 equatorial; O12 on C11 axial; C14 on C16 equatorial | 0.000 |
| 2 | C13-C14-O15-H35 62°; C2 on C3 axial; C16 on C3 equatorial; C9 on C8 axial; C2 on C3 equatorial; C4 on C3 axial; C7 on C8 equatorial; O12 on C11 axial; C14 on C16 equatorial | 0.042 |
| 3 | C13-C14-O15-H35 -56°; C2 on C3 axial; C16 on C3 equatorial; C9 on C8 axial; C2 on C3 equatorial; C4 on C3 axial; C7 on C8 equatorial; O12 on C11 axial; C14 on C16 equatorial | 0.067 |
| 4 | C13-C14-O15-H35 -57°; C2 on C3 equatorial; C16 on C3 axial; C9 on C8 equatorial; C2 on C3 axial; C4 on C3 equatorial; C7 on C8 axial; O12 on C11 equatorial; C14 on C16 axial | 0.205 |
| 5 | C13-C14-O15-H35 179°; C2 on C3 equatorial; C16 on C3 axial; C9 on C8 equatorial; C2 on C3 axial; C4 on C3 equatorial; C7 on C8 axial; O12 on C11 equatorial; C14 on C16 axial | 0.214 |

C#C[C@]12CCCC[C@H]1CC[C@H]1OC[C@H](O)[C@@H]12:

| conformer | shape | energy above the lowest (eV) |
| --- | --- | --- |
| 1 | C13-C14-O15-H35 -152° | 0.000 |
| 2 | C13-C14-O15-H35 -166° | 0.007 |
| 3 | C13-C14-O15-H35 62° | 0.151 |

C#C[C@]12CCCC[C@H]1CC[C@H]1OC[C@@H](O)[C@@H]12:

| conformer | shape | energy above the lowest (eV) |
| --- | --- | --- |
| 1 | C13-C14-O15-H35 57°; C2 on C3 equatorial; C16 on C3 axial; C9 on C8 equatorial; C2 on C3 axial; C4 on C3 equatorial; C7 on C8 axial; O12 on C11 equatorial; C14 on C16 equatorial | 0.000 |
| 2 | C13-C14-O15-H35 -162° | 0.222 |
| 3 | C13-C14-O15-H35 -170° | 0.225 |
| 4 | C13-C14-O15-H35 -76° | 0.232 |